Computed conformers (isolated molecules, atoms numbered as in the SMILES, hydrogens last, from a machine-learned potential, ±0.4 kJ/mol):

**COc1ccc(CC(O)(O)C(F)F)cc1**

conformer: shape, relative energy (kJ/mol)
1: C1-O2-C3-C4 -179°; C5-C6-C7-C8 -80°; C6-C7-C8-O9 71°; C7-C8-O9-H23 179°; C7-C8-O10-H24 51°, 0.00
2: C1-O2-C3-C4 -179°; C5-C6-C7-C8 96°; C6-C7-C8-O9 -53°; C7-C8-O9-H23 51°; C7-C8-O10-H24 179°, 0.15
3: C1-O2-C3-C4 0°; C5-C6-C7-C8 -80°; C6-C7-C8-O9 72°; C7-C8-O9-H23 -174°; C7-C8-O10-H24 46°, 3.92
4: C1-O2-C3-C4 -1°; C5-C6-C7-C8 -102°; C6-C7-C8-O9 -63°; C7-C8-O9-H23 -69°; C7-C8-O10-H24 -173°, 5.92
5: C1-O2-C3-C4 -179°; C5-C6-C7-C8 -82°; C6-C7-C8-O9 -52°; C7-C8-O9-H23 50°; C7-C8-O10-H24 60°, 9.96

**COc1ccc(CC(O)(O)[S@](C)=O)cc1**

1: C1-O2-C3-C4 179°; C5-C6-C7-C8 76°; C6-C7-C8-O9 171°; C7-C8-O9-H23 -146°; C7-C8-O10-H24 -155°; hydrogen bond O9-H···O13 1.85 Å, 0.00
2: C1-O2-C3-C4 179°; C5-C6-C7-C8 -62°; C6-C7-C8-O9 -164°; C7-C8-O9-H23 163°; C7-C8-O10-H24 -179°; hydrogen bond O9-H···O13 2.01 Å, 1.55
3: C1-O2-C3-C4 179°; C5-C6-C7-C8 79°; C6-C7-C8-O9 -70°; C7-C8-O9-H23 -86°; C7-C8-O10-H24 -43°; hydrogen bond O9-H···O13 1.95 Å, 4.59
4: C1-O2-C3-C4 0°; C5-C6-C7-C8 79°; C6-C7-C8-O9 56°; C7-C8-O9-H23 -44°; C7-C8-O10-H24 -86°; hydrogen bond O10-H···O13 1.95 Å, 4.69

**COc1ccc(CC(O)(O)SC)cc1**

1: C1-O2-C3-C4 -179°; C5-C6-C7-C8 -79°; C6-C7-C8-O9 71°; C7-C8-O9-H22 -177°; C7-C8-O10-H23 45°, 0.00
2: C1-O2-C3-C4 -179°; C5-C6-C7-C8 -98°; C6-C7-C8-O9 -71°; C7-C8-O9-H22 177°; C7-C8-O10-H23 -44°, 0.22
3: C1-O2-C3-C4 -2°; C5-C6-C7-C8 -98°; C6-C7-C8-O9 -69°; C7-C8-O9-H22 177°; C7-C8-O10-H23 -45°, 0.22
4: C1-O2-C3-C4 180°; C5-C6-C7-C8 -97°; C6-C7-C8-O9 -69°; C7-C8-O9-H22 176°; C7-C8-O10-H23 -47°, 0.69
5: C1-O2-C3-C4 0°; C5-C6-C7-C8 -103°; C6-C7-C8-O9 172°; C7-C8-O9-H22 -168°; C7-C8-O10-H23 176°, 3.72

**COc1ccc(CC(O)(O)c2ccncc2)cc1**

1: C1-O2-C3-C4 -179°; C5-C6-C7-C8 96°; C6-C7-C8-O9 69°; C7-C8-O9-H26 -174°; C7-C8-O10-H27 48°, 0.00
2: C1-O2-C3-C4 1°; C5-C6-C7-C8 -99°; C6-C7-C8-O9 175°; C7-C8-O9-H26 58°; C7-C8-O10-H27 177°, 2.82
3: C1-O2-C3-C4 0°; C5-C6-C7-C8 -80°; C6-C7-C8-O9 64°; C7-C8-O9-H26 -178°; C7-C8-O10-H27 -56°, 3.63
4: C1-O2-C3-C4 -1°; C5-C6-C7-C8 -93°; C6-C7-C8-O9 177°; C7-C8-O9-H26 -179°; C7-C8-O10-H27 -57°, 4.34